Bond lengths and angles, calculated (gas phase, atoms numbered as in the SMILES, hydrogens last)

CC(=O)O[C@@H]1CCC[C@@H]1OC(C)=O

bond: length (Å)
C1-C2: 1.500
C2=O3: 1.204
C2-O4: 1.346
O4-C5: 1.442
C5-C6: 1.517
C6-C7: 1.548
C7-C8: 1.544
C8-C9: 1.521
C9-O10: 1.424
O10-C11: 1.356
C11-C12: 1.496
C11=O13: 1.202
C9-C5: 1.525

angle: value (degrees)
C1-C2-O3: 125.3
C1-C2-O4: 110.5
O3-C2-O4: 124.2
C2-O4-C5: 117.1
O4-C5-C6: 106.8
O4-C5-C9: 109.0
C6-C5-C9: 101.8
C5-C6-C7: 105.1
C6-C7-C8: 105.8
C7-C8-C9: 104.2
C8-C9-O10: 110.7
C8-C9-C5: 103.8
O10-C9-C5: 113.4
C9-O10-C11: 115.1

CC(=O)O[C@H]1CCC[C@H]1P(C)(C)=O

bond: length (Å)
C1-C2: 1.493
C2=O3: 1.206
C2-O4: 1.350
O4-C5: 1.436
C5-C6: 1.518
C6-C7: 1.536
C7-C8: 1.549
C8-C9: 1.544
C9-P10: 1.819
P10-C11: 1.803
P10-C12: 1.798
P10=O13: 1.479
C9-C5: 1.535

angle: value (degrees)
C1-C2-O3: 125.7
C1-C2-O4: 111.0
O3-C2-O4: 123.4
C2-O4-C5: 116.7
O4-C5-C6: 106.5
O4-C5-C9: 109.9
C6-C5-C9: 102.4
C5-C6-C7: 104.3
C6-C7-C8: 105.6
C7-C8-C9: 105.6
C8-C9-P10: 112.7
C8-C9-C5: 103.5
P10-C9-C5: 117.4
C9-P10-C11: 103.3

CC(=O)O[C@H]1CCC[C@H]1S(C)(=O)=O

bond: length (Å)
C1-C2: 1.494
C2=O3: 1.205
C2-O4: 1.350
O4-C5: 1.432
C5-C6: 1.520
C6-C7: 1.540
C7-C8: 1.548
C8-C9: 1.536
C9-S10: 1.783
S10-C11: 1.763
S10=O12: 1.435
S10=O13: 1.436
C9-C5: 1.533

angle: value (degrees)
C1-C2-O3: 125.8
C1-C2-O4: 110.8
O3-C2-O4: 123.5
C2-O4-C5: 116.9
O4-C5-C6: 106.7
O4-C5-C9: 110.5
C6-C5-C9: 101.2
C5-C6-C7: 104.8
C6-C7-C8: 106.0
C7-C8-C9: 104.5
C8-C9-S10: 110.6
C8-C9-C5: 104.0
S10-C9-C5: 119.2
C9-S10-C11: 104.4

CC(C)(C)[C@H]1CCC[C@H]1Br

bond: length (Å)
C1-C2: 1.530
C2-C3: 1.532
C2-C4: 1.528
C2-C5: 1.544
C5-C6: 1.535
C6-C7: 1.547
C7-C8: 1.541
C8-C9: 1.521
C9-Br10: 1.970
C9-C5: 1.528

angle: value (degrees)
C1-C2-C3: 107.8
C1-C2-C4: 109.2
C1-C2-C5: 114.3
C3-C2-C4: 108.5
C3-C2-C5: 107.5
C4-C2-C5: 109.4
C2-C5-C6: 117.8
C2-C5-C9: 121.0
C6-C5-C9: 103.1
C5-C6-C7: 105.3
C6-C7-C8: 105.8
C7-C8-C9: 104.7
C8-C9-Br10: 108.4
C8-C9-C5: 102.5

CC(C)(C)[C@H]1CCC[C@H]1C(=O)O

bond: length (Å)
C1-C2: 1.529
C2-C3: 1.529
C2-C4: 1.531
C2-C5: 1.540
C5-C6: 1.533
C6-C7: 1.541
C7-C8: 1.544
C8-C9: 1.537
C9-C10: 1.504
C10=O11: 1.205
C10-O12: 1.354
C9-C5: 1.549

angle: value (degrees)
C1-C2-C3: 109.1
C1-C2-C4: 108.2
C1-C2-C5: 114.0
C3-C2-C4: 108.5
C3-C2-C5: 109.2
C4-C2-C5: 107.8
C2-C5-C6: 117.4
C2-C5-C9: 119.5
C6-C5-C9: 103.2
C5-C6-C7: 105.1
C6-C7-C8: 106.0
C7-C8-C9: 105.9
C8-C9-C10: 109.7
C8-C9-C5: 101.4